**Isomers (computed, gas phase, 298.15 K, from a machine-learned potential, ±0.3 kcal/mol)**

C6H10ClNO:

isomer,relative enthalpy (kcal/mol)
CC(=O)/C=C\N(C)CCl,5.2
CC(=O)/C=C/N(C)CCl,0.0

C11H21NO2:

isomer,relative enthalpy (kcal/mol)
CCO[C@@H]1CC[C@@H]2C[C@@H](OC)N[C@@H]2C1,0.0
CCO[C@@H]1CC[C@@H]2C[C@H](OC)N[C@@H]2C1,1.0
CCO[C@@H]1CC[C@@H]2C[C@@H](OC)N[C@H]2C1,2.4
CCO[C@@H]1CC[C@@H]2C[C@H](OC)N[C@H]2C1,0.9

C7H7F3O2:

isomer,relative enthalpy (kcal/mol)
O=C(O)[C@@H]1C[C@H]1/C=C\C(F)(F)F,1.4
O=C(O)[C@@H]1C[C@@H]1/C=C/C(F)(F)F,0.0
O=C(O)[C@@H]1C[C@@H]1/C=C\C(F)(F)F,2.5
O=C(O)[C@@H]1C[C@H]1/C=C/C(F)(F)F,0.3

C14H17N3OS:

isomer,relative enthalpy (kcal/mol)
CN(c1cnc2cccnc2c1)[C@@H]1CC[C@H](S)CO1,1.4
CN(c1cnc2cccnc2c1)[C@@H]1CC[C@@H](S)CO1,0.0

C7H10N2O2:

isomer,relative enthalpy (kcal/mol)
C=CC/C=N/C(=O)CC(N)=O,0.0
C=CC/C=N\C(=O)CC(N)=O,0.3

C16H22ClN3O2S2:

isomer,relative enthalpy (kcal/mol)
NC(=O)[C@@H]1[C@@H](S)[C@H]2CCC[C@H](OC[C@H]3c4snnc4CC[C@@H]3Cl)[C@@H]21,4.2
NC(=O)[C@@H]1[C@@H](S)[C@@H]2CCC[C@@H](OC[C@@H]3c4snnc4CC[C@H]3Cl)[C@@H]21,1.3
NC(=O)[C@@H]1[C@@H](S)[C@H]2CCC[C@@H](OC[C@H]3c4snnc4CC[C@@H]3Cl)[C@H]21,0.0
NC(=O)[C@@H]1[C@@H](S)[C@H]2CCC[C@H](OC[C@@H]3c4snnc4CC[C@H]3Cl)[C@@H]21,11.2

C17H13FN4O:

isomer,relative enthalpy (kcal/mol)
Fc1cc2cnccc2cc1/N=C/c1cnnc2c1COCC2,0.0
Fc1cc2cnccc2cc1/N=C\c1cnnc2c1COCC2,4.2

C14H15N3O2S2:

isomer,relative enthalpy (kcal/mol)
O=S(=O)(Nc1nccc2cnccc12)[C@@H]1CS[C@@H]2C[C@H]2C1,23.4
O=S(=O)(Nc1nccc2cnccc12)[C@@H]1CS[C@@H]2C[C@@H]2C1,1.0
O=S(=O)(Nc1nccc2cnccc12)[C@@H]1CS[C@H]2C[C@H]2C1,0.0